Calculated positions (Å), a relaxed molecule. Atoms in the order of the SMILES, hydrogens last

# CC(=O)O[C@H]1C[C@@H]1[C@H]1CO1

Bonds of each atom but hydrogen, with their lengths:
C1: C2 1.50, H11 1.09, H12 1.08, H13 1.09
C2: C1 1.50, O3 1.21, O4 1.35
O3: C2 1.21
O4: C2 1.35, C5 1.41
C5: O4 1.41, C6 1.49, C7 1.49, H14 1.07
C6: C5 1.49, C7 1.52, H15 1.08, H16 1.07
C7: C5 1.49, C6 1.52, C8 1.49, H17 1.08
C8: C7 1.49, C9 1.45, O10 1.42, H18 1.09
C9: C8 1.45, O10 1.44, H19 1.08, H20 1.08
O10: C8 1.42, C9 1.44

Double bond: C2=O3

atom x y z
C1 2.72 0.99 1.77
C2 1.57 0.88 0.81
O3 0.85 1.79 0.48
O4 1.45 -0.38 0.34
C5 0.38 -0.56 -0.56
C6 -0.12 -1.96 -0.71
C7 -0.96 -0.91 -0.01
C8 -2.18 -0.36 -0.66
C9 -2.27 1.05 -1.00
O10 -2.01 0.06 -2.01
H11 3.63 0.63 1.30
H12 2.83 2.02 2.08
H13 2.52 0.35 2.63
H14 0.42 0.07 -1.43
H15 0.35 -2.71 -0.09
H16 -0.42 -2.27 -1.69
H17 -1.00 -0.99 1.07
H18 -3.10 -0.91 -0.48
H19 -1.43 1.69 -0.77
H20 -3.24 1.52 -1.08